Enthalpies of homolysis (computed, gas phase, 298.15 K, some bonds left out, ±0.5 kcal/mol)

C#CC1COC(C(C)(C)C)C1NN

bond,radicals formed,enthalpy of homolysis (kcal/mol)
C-C,[C]#C + CC(C)(C)C1OC[CH]C1NN,125.7
C-C,C#CC1CO[CH]C1NN + C[C](C)C,83.5
C-C,C#CC1COC([C](C)C)C1NN + [CH3],87.0
C-N,C#CC1[CH]C(C(C)(C)C)OC1 + [NH]N,66.8
N-N,C#CC1COC(C(C)(C)C)C1[NH] + [NH2],64.8
C-H,[C]#CC1COC(C(C)(C)C)C1NN + [H],132.1
C-H,C#C[C]1COC(C(C)(C)C)C1NN + [H],87.2
C-H,C#CC1[CH]OC(C(C)(C)C)C1NN + [H],95.1
C-H,C#CC1CO[C](C(C)(C)C)C1NN + [H],93.8
C-H,C#CC1COC(C([CH2])(C)C)C1NN + [H],101.4
C-H,C#CC1COC(C(C)(C)C)[C]1NN + [H],92.3
N-H,C#CC1COC(C(C)(C)C)C1[N]N + [H],79.1
N-H,C#CC1COC(C(C)(C)C)C1N[NH] + [H],81.0

C=NCC(N)=O

bond,radicals formed,enthalpy of homolysis (kcal/mol)
C-N,C=[N] + [CH2]C(N)=O,71.5
C-C,[CH2]N=C + N[C]=O,76.5
C-N,C=NC[C]=O + [NH2],102.3
C-H,[CH]=NCC(N)=O + [H],98.5
C-H,C=N[CH]C(N)=O + [H],83.6
N-H,C=NCC([NH])=O + [H],116.2

COP(C)(=O)OCCC(C)=O

bond,radicals formed,enthalpy of homolysis (kcal/mol)
C-O,[CH3] + CC(=O)CCOP(C)([O])=O,91.5
O-P,C[O] + CC(=O)CCO[P](C)=O,111.5
C-P,CO[P](=O)OCCC(C)=O + [CH3],95.0
O-P,CO[P](C)=O + CC(=O)CC[O],112.5
C-O,COP(C)([O])=O + [CH2]CC(C)=O,93.8
C-C,[CH2]OP(C)(=O)OC + [CH2]C(C)=O,85.7
C-C,[CH2]COP(C)(=O)OC + C[C]=O,86.3
C-C,COP(C)(=O)OCC[C]=O + [CH3],86.9
C-H,[CH2]OP(C)(=O)OCCC(C)=O + [H],100.1
C-H,[CH2]P(=O)(OC)OCCC(C)=O + [H],103.5
C-H,COP(C)(=O)O[CH]CC(C)=O + [H],98.0
C-H,COP(C)(=O)OC[CH]C(C)=O + [H],96.5
C-H,[CH2]C(=O)CCOP(C)(=O)OC + [H],97.7

C[Si](C)(C)C(O)=CC(=O)C[N+](=O)[O-]

bond,radicals formed,enthalpy of homolysis (kcal/mol)
C-Si,[CH3] + C[Si](C)C(O)=CC(=O)C[N+](=O)[O-],91.4
C-O,C[Si](C)(C)[C]=CC(=O)C[N+](=O)[O-] + [OH],111.3
C-C,[CH]=C(O)[Si](C)(C)C + O=[C]C[N+](=O)[O-],106.8
C-C,C[Si](C)(C)C(O)=C[C]=O + [CH2][N+](=O)[O-],84.0
C-H,[CH2][Si](C)(C)C(O)=CC(=O)C[N+](=O)[O-] + [H],101.4
O-H,C[Si](C)(C)C([O])=CC(=O)C[N+](=O)[O-] + [H],97.9
C-H,C[Si](C)(C)C(O)=[C]C(=O)C[N+](=O)[O-] + [H],115.4
C-H,C[Si](C)(C)C(O)=CC(=O)[CH][N+](=O)[O-] + [H],96.3
C-N,[CH2]C(=O)C=C(O)[Si](C)(C)C + O=[N+][O-],51.6

CC(=O)N(C)CC1CO1

bond,radicals formed,enthalpy of homolysis (kcal/mol)
C-C,[CH3] + CN([C]=O)CC1CO1,86.4
C-N,C[C]=O + C[N]CC1CO1,91.3
C-N,CC(=O)[N]CC1CO1 + [CH3],90.0
C-N,C[N]C(C)=O + [CH2]C1CO1,87.8
C-C,[CH2]N(C)C(C)=O + [CH]1CO1,88.3
C-H,[CH2]C(=O)N(C)CC1CO1 + [H],98.7
C-H,[CH2]N(CC1CO1)C(C)=O + [H],92.5
C-H,CC(=O)N(C)[CH]C1CO1 + [H],91.9
C-H,CC(=O)N(C)C[C]1CO1 + [H],102.8
C-H,CC(=O)N(C)CC1[CH]O1 + [H],103.7

CP(C)c1cn[nH]c1OC(F)(F)F

bond,radicals formed,enthalpy of homolysis (kcal/mol)
C-P,[CH3] + C[P]c1cn[nH]c1OC(F)(F)F,71.1
C-P,C[P]C + FC(F)(F)Oc1[c]cn[nH]1,96.4
C-O,CP(C)c1[c][nH]nc1 + [O]C(F)(F)F,113.7
C-O,CP(C)c1cn[nH]c1[O] + F[C](F)F,66.5
C-F,CP(C)c1cn[nH]c1O[C](F)F + [F],127.1
C-H,[CH2]P(C)c1cn[nH]c1OC(F)(F)F + [H],97.8
C-H,CP(C)c1[c]n[nH]c1OC(F)(F)F + [H],116.5
N-H,CP(C)C1=C(OC(F)(F)F)[N]N=C1 + [H],97.9

CP(C)CPCO

bond,radicals formed,enthalpy of homolysis (kcal/mol)
C-P,[CH3] + C[P]CPCO,74.9
C-P,C[P]C + [CH2]PCO,70.3
C-P,[CH2]P(C)C + OC[PH],70.8
C-P,CP(C)C[PH] + [CH2]O,68.1
C-O,[CH2]PCP(C)C + [OH],88.9
C-H,[CH2]P(C)CPCO + [H],97.8
C-H,CP(C)[CH]PCO + [H],92.8
P-H,CP(C)C[P]CO + [H],81.2
C-H,CP(C)CP[CH]O + [H],89.1
O-H,CP(C)CPC[O] + [H],99.0

C=CCCN(C)c1cnnc(SC)c1N

bond,radicals formed,enthalpy of homolysis (kcal/mol)
C-C,[CH]=C + [CH2]CN(C)c1cnnc(SC)c1N,100.9
C-C,[CH2]C=C + [CH2]N(C)c1cnnc(SC)c1N,68.2
C-N,[CH2]CC=C + C[N]c1cnnc(SC)c1N,68.5
C-N,C=CCC[N]c1cnnc(SC)c1N + [CH3],67.0
C-N,C=CCC[N]C + CSc1nnc[c]c1N,95.8
C-S,C=CCCN(C)c1cnn[c]c1N + C[S],85.7
C-S,C=CCCN(C)c1cnnc([S])c1N + [CH3],69.8
C-N,C=CCCN(C)c1[c]c(SC)nnc1 + [NH2],103.7
C-H,[CH]=CCCN(C)c1cnnc(SC)c1N + [H],111.8
C-H,C=[C]CCN(C)c1cnnc(SC)c1N + [H],108.0
C-H,C=C[CH]CN(C)c1cnnc(SC)c1N + [H],86.2
C-H,C=CC[CH]N(C)c1cnnc(SC)c1N + [H],91.8
C-H,[CH2]N(CCC=C)c1cnnc(SC)c1N + [H],92.7
C-H,C=CCCN(C)c1[c]nnc(SC)c1N + [H],107.4
C-H,[CH2]Sc1nncc(N(C)CCC=C)c1N + [H],95.4
N-H,C=CCCN(C)c1cnnc(SC)c1[NH] + [H],89.0